Calculated effects of one substituent (gas phase, 298.15 K, ±1.9 kJ/mol):

Deprotonation enthalpy:

substituent	molecule	product	deprotonation enthalpy (kJ/mol)
carbamoyl	NC(=O)CC(N)CCl	[NH-]C(CCl)CC(N)=O	1533
nitro	NC(CCl)C[N+](=O)[O-]	[NH-]C(CCl)C[N+](=O)[O-]	1549
hydroxymethyl	NC(CCl)CCO	[NH-]C(CCl)CCO	1559
2-oxopropyl	CC(=O)CCC(N)CCl	CC(=O)CCC([NH-])CCl	1571
aminomethyl	NCCC(N)CCl	[NH-]C(CCl)CCN	1580
phenyl	NC(CCl)Cc1ccccc1	[NH-]C(CCl)Cc1ccccc1	1582
vinyl	C=CCC(N)CCl	C=CCC([NH-])CCl	1595
isopropyl	CC(C)CC(N)CCl	CC(C)CC([NH-])CCl	1596
methoxy	COCC(N)CCl	COCC([NH-])CCl	1596
ethyl	CCCC(N)CCl	CCCC([NH-])CCl	1597

substituent	molecule	product	deprotonation enthalpy (kJ/mol)
nitro	O=C(CC(O)CO)C[N+](=O)[O-]	O=C([CH-][N+](=O)[O-])CC(O)CO	1344
4-nitrophenyl	O=C(Cc1ccc([N+](=O)[O-])cc1)CC(O)CO	O=C([CH-]c1ccc([N+](=O)[O-])cc1)CC(O)CO	1351
isopropenyl	C=C(C)CC(=O)CC(O)CO	C=C(C)[CH-]C(=O)CC(O)CO	1419
trimethylsilyl	C[Si](C)(C)CC(=O)CC(O)CO	C[Si](C)(C)[CH-]C(=O)CC(O)CO	1438
acetoxy	CC(=O)OCC(=O)CC(O)CO	CC(=O)O[CH-]C(=O)CC(O)CO	1442
H	CC(=O)CC(O)CO	[CH2-]C(=O)CC(O)CO	1474

Proton affinity:

substituent	molecule	product	proton affinity (kJ/mol)
chloro	N#CC(N)(Cl)CF	N#CC([NH3+])(Cl)CF	794
H	N#CC(N)CF	N#CC([NH3+])CF	828
ethynyl	C#CC(N)(C#N)CF	C#CC([NH3+])(C#N)CF	831
fluoromethyl	N#CC(N)(CF)CF	N#CC([NH3+])(CF)CF	833
phenoxy	N#CC(N)(CF)Oc1ccccc1	N#CC([NH3+])(CF)Oc1ccccc1	845
methoxymethyl	COCC(N)(C#N)CF	COCC([NH3+])(C#N)CF	873